Bonds broken and formed, calculated (gas phase, 298.15 K, bond dissociation enthalpies in kJ/mol, ±2 kJ/mol)

OC1CCCC(Cl)N1 + OO → OC1CCCC(O)(Cl)N1 + O
Broken: C-H in OC1CCCC(Cl)N1 399, O-O in OO 210
Formed: C-O in OC1CCCC(O)(Cl)N1 396, H-O in O 496
ΔH = 609 - 892 = -283 kJ/mol